# Electron affinities of radicals (calculated, gas phase, 298.15 K, from a machine-learned potential, ±0.018 eV)

radical	anion	electron affinity (eV)
CCC([O])=C=O	CCC([O-])=C=O	1.258